Calculated reaction energies (gas phase, 298.15 K, ±3 kJ/mol):

reaction	type	ΔH (kJ/mol)
NCC=CB(O)O + O (water) = NCCC(O)B(O)O	addition of water to the C=C bond	-16
NCC=CB(O)O + C=CC=C (1,3-butadiene) = NCC1CC=CCC1B(O)O	Diels-Alder reaction with 1,3-butadiene	-145
NCC=CB(O)O + O (water) = NCC(O)CB(O)O	addition of water to the C=C bond	-56
NCC=CB(O)O + C (methane) = CC=CB(O)O + CN (methylamine)	exchange of groups with methane	28
NCC=CB(O)O + C (methane) = C=CB(O)O + CCN (ethylamine)	exchange of groups with methane	36
NCC=CB(O)O + Br (hydrogen bromide) = NCC(Br)CB(O)O	addition of hydrogen bromide to the C=C bond	-74
NCC=CB(O)O + Cl (hydrogen chloride) = NCCC(Cl)B(O)O	addition of hydrogen chloride to the C=C bond	-58
O=[N+]([O-])c1ccc(C=CB(O)O)cc1 + Br (hydrogen bromide) = O=[N+]([O-])c1ccc(CC(Br)B(O)O)cc1	addition of hydrogen bromide to the C=C bond	-51
O=[N+]([O-])c1ccc(C=CB(O)O)cc1 + Br (hydrogen bromide) = O=[N+]([O-])c1ccc(C(Br)CB(O)O)cc1	addition of hydrogen bromide to the C=C bond	-54
O=[N+]([O-])c1ccc(C=CB(O)O)cc1 + 3 [H][H] (hydrogen) = Nc1ccc(C=CB(O)O)cc1 + 2 O (water)	reduction of the nitro group with hydrogen	-460
O=[N+]([O-])c1ccc(C=CB(O)O)cc1 + ClCl (chlorine) = O=[N+]([O-])c1ccc(C=CB(O)O)c(Cl)c1 + Cl (hydrogen chloride)	chlorination of the aromatic ring	-113
O=[N+]([O-])c1ccc(C=CB(O)O)cc1 + Cl (hydrogen chloride) = O=[N+]([O-])c1ccc(C(Cl)CB(O)O)cc1	addition of hydrogen chloride to the C=C bond	-45
O=[N+]([O-])c1ccc(C=CB(O)O)cc1 + BrBr (bromine) = O=[N+]([O-])c1ccc(C(Br)C(Br)B(O)O)cc1	addition of bromine to the C=C bond	-97
O=[N+]([O-])c1ccc(C=CB(O)O)cc1 + Cl (hydrogen chloride) = O=[N+]([O-])c1ccc(CC(Cl)B(O)O)cc1	addition of hydrogen chloride to the C=C bond	-49
O=[N+]([O-])c1ccc(C=CB(O)O)cc1 + O[N+](=O)[O-] (nitric acid) = O=[N+]([O-])c1ccc(C=CB(O)O)c([N+](=O)[O-])c1 + O (water)	nitration of the aromatic ring with nitric acid	-99